Heats of reaction (calculated, gas phase, 298.15 K, from a machine-learned potential, ±0.6 kcal/mol)

{"reaction": "NCCC(O)CC=O + C -> CCCN + O=CCCO", "heat_of_reaction_kcal_per_mol": 7.8}
{"reaction": "NCCC(O)CC=O -> NCCC(=O)CC=O + [H][H]", "heat_of_reaction_kcal_per_mol": 16.8}
{"reaction": "NCCC(O)CC=O -> NCCC=CC=O + O", "heat_of_reaction_kcal_per_mol": 9.8}
{"reaction": "NCCC(O)CC=O -> NCC=CCC=O + O", "heat_of_reaction_kcal_per_mol": 13.7}
{"reaction": "NCCC(O)CC=O + O -> NCCC(O)CC(O)O", "heat_of_reaction_kcal_per_mol": -8.8}
{"reaction": "NCCC(O)CC=O + CO -> COC(O)CC(O)CCN", "heat_of_reaction_kcal_per_mol": -10.6}
{"reaction": "NCCC(O)CC=O + ClCl -> NCCC(O)C(Cl)C=O + Cl", "heat_of_reaction_kcal_per_mol": -27.9}
{"reaction": "NCCC(O)CC=O + ClCl -> NC(Cl)CC(O)CC=O + Cl", "heat_of_reaction_kcal_per_mol": -36.1}
{"reaction": "CCCC=C=CC1CC1 + Br -> CCCC=C(Br)CC1CC1", "heat_of_reaction_kcal_per_mol": -28.0}
{"reaction": "CCCC=C=CC1CC1 + ClCl -> CCC(Cl)C=C=CC1CC1 + Cl", "heat_of_reaction_kcal_per_mol": -30.7}
{"reaction": "CCCC=C=CC1CC1 + BrBr -> CCCC=C(Br)C(Br)C1CC1", "heat_of_reaction_kcal_per_mol": -39.8}
{"reaction": "CCCC=C=CC1CC1 + [H][H] -> CCCC=C=CC(C)C", "heat_of_reaction_kcal_per_mol": -37.0}
{"reaction": "CCCC=C=CC1CC1 + [H][H] -> CCCC=CCC1CC1", "heat_of_reaction_kcal_per_mol": -38.8}
{"reaction": "CCCC=C=CC1CC1 + Br -> CCCC(Br)C=CC1CC1", "heat_of_reaction_kcal_per_mol": -28.4}
{"reaction": "CCCC=C=CC1CC1 + [H][H] -> CCCCC=CC1CC1", "heat_of_reaction_kcal_per_mol": -37.6}
{"reaction": "CCCC=C=CC1CC1 + C=CC=C -> CCCC1CC=CCC1=CC1CC1", "heat_of_reaction_kcal_per_mol": -49.6}
{"reaction": "CC(=O)c1coc(O)n1 + O[N+](=O)[O-] -> CC(=O)c1nc(O)oc1[N+](=O)[O-] + O", "heat_of_reaction_kcal_per_mol": -16.1}
{"reaction": "CC(=O)c1coc(O)n1 + NO -> CC(=NO)c1coc(O)n1 + O", "heat_of_reaction_kcal_per_mol": -12.0}
{"reaction": "CC(=O)c1coc(O)n1 + CO -> COC(C)(O)c1coc(O)n1", "heat_of_reaction_kcal_per_mol": -7.3}
{"reaction": "CC(=O)c1coc(O)n1 + ClCl -> O=C(CCl)c1coc(O)n1 + Cl", "heat_of_reaction_kcal_per_mol": -23.9}
{"reaction": "CC(=O)c1coc(O)n1 + C#N -> CC(O)(C#N)c1coc(O)n1", "heat_of_reaction_kcal_per_mol": -6.9}
{"reaction": "CC(=O)c1coc(O)n1 + ClCl -> CC(=O)c1nc(O)oc1Cl + Cl", "heat_of_reaction_kcal_per_mol": -24.0}
{"reaction": "CC(=O)c1coc(O)n1 + O -> CC(O)(O)c1coc(O)n1", "heat_of_reaction_kcal_per_mol": -2.7}
{"reaction": "CC(=O)c1coc(O)n1 + [H][H] -> CC(O)c1coc(O)n1", "heat_of_reaction_kcal_per_mol": -12.9}